# Reaction thermochemistry (calculated, gas phase, 298.15 K, ±0.6 kcal/mol)

reaction	ΔH (kcal/mol)	ΔG (kcal/mol)	log10 K
CCC=CC[N+](=O)[O-] + Br (hydrogen bromide) -> CCCC(Br)C[N+](=O)[O-]	-16.5	-5.7	4.2
CC(=O)OC(C#N)CC(C)(C)C + O (water) -> CC(=O)OC(CC(C)(C)C)C(N)=O	-21.6	-9.6	7.0
O=C1OC(O)CC1S -> O=C1CC(S)C(=O)O1 + [H][H] (hydrogen)	10.5	1.7	-1.3